**Effects of one substituent (calculated, gas phase, 298.15 K, machine-learned potential, ±1.8 kJ/mol)**

Bond dissociation enthalpy

{"substituent": "methoxycarbonyl", "molecule": "COC(=O)CCBr", "product": "COC(=O)[CH]CBr + [H]", "bond_dissociation_enthalpy_kj_per_mol": 391.0}
{"substituent": "4-pyridyl", "molecule": "BrCCc1ccncc1", "product": "BrC[CH]c1ccncc1 + [H]", "bond_dissociation_enthalpy_kj_per_mol": 366.8}
{"substituent": "H", "molecule": "CCBr (bromoethane)", "product": "[CH2]CBr + [H]", "bond_dissociation_enthalpy_kj_per_mol": 416.6}
{"substituent": "2-thienyl", "molecule": "BrCCc1cccs1", "product": "BrC[CH]c1cccs1 + [H]", "bond_dissociation_enthalpy_kj_per_mol": 350.7}
{"substituent": "nitro", "molecule": "O=[N+]([O-])CCBr", "product": "O=[N+]([O-])[CH]CBr + [H]", "bond_dissociation_enthalpy_kj_per_mol": 401.9}

{"substituent": "dimethylamino", "molecule": "CN(C)c1ccc[nH]1", "product": "CN(C)C1=CC=C[N]1 + [H]", "bond_dissociation_enthalpy_kj_per_mol": 319.7}
{"substituent": "carboxy", "molecule": "O=C(O)c1ccc[nH]1", "product": "O=C(O)C1=CC=C[N]1 + [H]", "bond_dissociation_enthalpy_kj_per_mol": 408.2}
{"substituent": "isopropenyl", "molecule": "C=C(C)c1ccc[nH]1", "product": "C=C(C)C1=CC=C[N]1 + [H]", "bond_dissociation_enthalpy_kj_per_mol": 371.9}
{"substituent": "ethynyl", "molecule": "C#Cc1ccc[nH]1", "product": "C#CC1=CC=C[N]1 + [H]", "bond_dissociation_enthalpy_kj_per_mol": 389.0}
{"substituent": "methoxymethyl", "molecule": "COCc1ccc[nH]1", "product": "COCC1=CC=C[N]1 + [H]", "bond_dissociation_enthalpy_kj_per_mol": 392.5}

Proton affinity

{"substituent": "methoxy", "molecule": "COPCC(=O)O", "product": "CO[PH2+]CC(=O)O", "proton_affinity_kj_per_mol": 896.2}
{"substituent": "cyclobutyl", "molecule": "O=C(O)CPC1CCC1", "product": "O=C(O)C[PH2+]C1CCC1", "proton_affinity_kj_per_mol": 915.4}
{"substituent": "carbamoyl", "molecule": "NC(=O)PCC(=O)O", "product": "NC(=O)[PH2+]CC(=O)O", "proton_affinity_kj_per_mol": 853.6}
{"substituent": "acetamido", "molecule": "CC(=O)NPCC(=O)O", "product": "CC(=O)N[PH2+]CC(=O)O", "proton_affinity_kj_per_mol": 891.8}
{"substituent": "H", "molecule": "O=C(O)CP", "product": "O=C(O)C[PH3+]", "proton_affinity_kj_per_mol": 842.6}